**Computed acidities of FC1CCNC1 (isolated molecules, 298.15 K, from a machine-learned potential, ±0.018 eV)**

| ion formed | atom | deprotonation enthalpy (eV) |
| --- | --- | --- |
| FC1CC[N-]C1 | N | 16.724 |